## Computed electron affinities of radicals (isolated molecules, 298.15 K, ±0.02 eV)

radical	anion	electron affinity (eV)
O=C(O)c1ccc2c(c1)[N]C=C2	O=C(O)c1ccc2cc[n-]c2c1	2.907
[O]C(=O)c1ccc2cc[nH]c2c1	O=C([O-])c1ccc2cc[nH]c2c1	3.480